## Tautomeric equilibria (computed, isolated molecules, 298.15 K, ±0.4 kcal/mol)

| tautomer A | tautomer B | ΔH (A to B) (kcal/mol) | ΔG (A to B) (kcal/mol) | B at equilibrium (%) |
| --- | --- | --- | --- | --- |
| OC(O)=CC(O)CCl | O=C(O)CC(O)CCl | -20.8 | -21.1 | >99 |